Computed bond strengths (isolated molecules, 298.15 K, some bonds left out, from a machine-learned potential, ±0.5 kcal/mol)

**NC(=O)c1nncs1**

{"bond": "C-C", "radicals_formed": "N[C]=O + [c]1nncs1", "bond_dissociation_enthalpy_kcal_per_mol": 104.4}
{"bond": "C-N", "radicals_formed": "[NH2] (amino radical) + O=[C]c1nncs1", "bond_dissociation_enthalpy_kcal_per_mol": 104.8}
{"bond": "C-H", "radicals_formed": "NC(=O)c1nn[c]s1 + [H] (hydrogen atom)", "bond_dissociation_enthalpy_kcal_per_mol": 114.4}
{"bond": "N-H", "radicals_formed": "[NH]C(=O)c1nncs1 + [H] (hydrogen atom)", "bond_dissociation_enthalpy_kcal_per_mol": 117.0}

**NC(=O)c1nnno1**

{"bond": "C-N", "radicals_formed": "[NH2] (amino radical) + O=[C]c1nnno1", "bond_dissociation_enthalpy_kcal_per_mol": 106.2}
{"bond": "N-H", "radicals_formed": "[NH]C(=O)c1nnno1 + [H] (hydrogen atom)", "bond_dissociation_enthalpy_kcal_per_mol": 117.6}